Enthalpies of homolysis, calculated (isolated molecules, 298.15 K, machine-learned potential, ±0.6 kcal/mol)

**O=C(O)CS(=O)(=O)NC[N+](=O)[O-]**

| bond | radicals formed | enthalpy of homolysis (kcal/mol) |
| --- | --- | --- |
| C-O | O=[C]CS(=O)(=O)NC[N+](=O)[O-] + hydroxyl radical ([OH]) | 108.9 |
| C-C | O=[C]O + [CH2]S(=O)(=O)NC[N+](=O)[O-] | 91.6 |
| C-S | [CH2]C(=O)O + O=[N+]([O-])CN[S](=O)=O | 68.6 |
| N-S | O=C(O)C[S](=O)=O + [NH]C[N+](=O)[O-] | 75.7 |
| C-N | [NH]S(=O)(=O)CC(=O)O + [CH2][N+](=O)[O-] | 91.8 |
| O-H | [O]C(=O)CS(=O)(=O)NC[N+](=O)[O-] + hydrogen atom ([H]) | 111.6 |
| C-H | O=C(O)[CH]S(=O)(=O)NC[N+](=O)[O-] + hydrogen atom ([H]) | 98.8 |
| N-H | O=C(O)CS(=O)(=O)[N]C[N+](=O)[O-] + hydrogen atom ([H]) | 109.0 |
| C-H | O=C(O)CS(=O)(=O)N[CH][N+](=O)[O-] + hydrogen atom ([H]) | 92.1 |
| C-N | [CH2]NS(=O)(=O)CC(=O)O + O=[N+][O-] | 56.0 |

**O=CC1CC(C(F)F)CC(CO)N(C(F)F)C1**

| bond | radicals formed | enthalpy of homolysis (kcal/mol) |
| --- | --- | --- |
| C-C | formyl radical ([CH]=O) + OCC1CC(C(F)F)C[CH]CN1C(F)F | 82.5 |
| C-C | O=CC1C[CH]CC(CO)N(C(F)F)C1 + F[CH]F | 94.8 |
| C-F | O=CC1CC([CH]F)CC(CO)N(C(F)F)C1 + fluorine atom ([F]) | 123.8 |
| C-C | O=CC1CC(C(F)F)C[CH]N(C(F)F)C1 + [CH2]O | 83.8 |
| C-O | [CH2]C1CC(C(F)F)CC(C=O)CN1C(F)F + hydroxyl radical ([OH]) | 97.9 |
| C-N | O=CC1C[N]C(CO)CC(C(F)F)C1 + F[CH]F | 91.5 |
| C-F | O=CC1CC(C(F)F)CC(CO)N([CH]F)C1 + fluorine atom ([F]) | 121.2 |
| C-H | O=[C]C1CC(C(F)F)CC(CO)N(C(F)F)C1 + hydrogen atom ([H]) | 92.5 |
| C-H | O=C[C]1CC(C(F)F)CC(CO)N(C(F)F)C1 + hydrogen atom ([H]) | 88.4 |
| C-H | O=CC1[CH]C(C(F)F)CC(CO)N(C(F)F)C1 + hydrogen atom ([H]) | 99.9 |
| C-H | O=CC1C[C](C(F)F)CC(CO)N(C(F)F)C1 + hydrogen atom ([H]) | 99.1 |
| C-H | O=CC1CC([C](F)F)CC(CO)N(C(F)F)C1 + hydrogen atom ([H]) | 104.1 |
| C-H | O=CC1CC(C(F)F)[CH]C(CO)N(C(F)F)C1 + hydrogen atom ([H]) | 101.1 |
| C-H | O=CC1CC(C(F)F)C[C](CO)N(C(F)F)C1 + hydrogen atom ([H]) | 93.5 |
| C-H | O=CC1CC(C(F)F)CC([CH]O)N(C(F)F)C1 + hydrogen atom ([H]) | 95.6 |
| O-H | [O]CC1CC(C(F)F)CC(C=O)CN1C(F)F + hydrogen atom ([H]) | 109.1 |
| C-H | O=CC1CC(C(F)F)CC(CO)N([C](F)F)C1 + hydrogen atom ([H]) | 102.3 |
| C-H | O=CC1[CH]N(C(F)F)C(CO)CC(C(F)F)C1 + hydrogen atom ([H]) | 96.7 |

**COc1cc(N)nc(-c2ccccc2)c1**

| bond | radicals formed | enthalpy of homolysis (kcal/mol) |
| --- | --- | --- |
| C-O | methyl radical ([CH3]) + Nc1cc([O])cc(-c2ccccc2)n1 | 72.2 |
| C-O | methoxy radical (C[O]) + Nc1c[c]cc(-c2ccccc2)n1 | 103.3 |
| C-N | COc1c[c]nc(-c2ccccc2)c1 + amino radical ([NH2]) | 104.5 |
| C-C | COc1c[c]nc(N)c1 + phenyl radical ([c]1ccccc1) | 114.3 |
| C-H | [CH2]Oc1cc(N)nc(-c2ccccc2)c1 + hydrogen atom ([H]) | 98.1 |
| C-H | COc1[c]c(N)nc(-c2ccccc2)c1 + hydrogen atom ([H]) | 113.5 |
| N-H | COc1cc([NH])nc(-c2ccccc2)c1 + hydrogen atom ([H]) | 95.2 |
| C-H | COc1cc(N)nc(-c2[c]cccc2)c1 + hydrogen atom ([H]) | 111.6 |
| C-H | COc1cc(N)nc(-c2c[c]ccc2)c1 + hydrogen atom ([H]) | 112.5 |
| C-H | COc1cc(N)nc(-c2cc[c]cc2)c1 + hydrogen atom ([H]) | 112.8 |
| C-H | COc1[c]c(-c2ccccc2)nc(N)c1 + hydrogen atom ([H]) | 113.1 |